## Isomers of C5H5ClF3NO3 (calculated, gas phase, 298.15 K, ±0.6 kcal/mol)

isomer	enthalpy above the lowest of these (kcal/mol)
O=C(CCCl)O/N=C\OC(F)(F)F	0.0
O=C(COC(F)(F)F)O/N=C/CCl	4.6